**Molecules in contact (computed, gas phase, best geometry found, against the relaxed molecules far apart, ±0.4 kJ/mol)**

pair: binding energy (kJ/mol); closest contact
[SiH3]C/C=C/S with COC=O (methyl formate): 22.6; H···O 2.32 Å